Conformers (calculated, isolated molecules, atoms numbered as in the SMILES, hydrogens last, ±0.4 kJ/mol):

O=C(C[SiH3])C(=O)Cc1ccc([N+](=O)[O-])cc1

| conformer | shape | energy above the lowest (kJ/mol) |
| --- | --- | --- |
| 1 | O1-C2-C3-Si4 93°; O1-C2-C5-O6 154°; C2-C5-C7-C8 -74°; C5-C7-C8-C9 -82°; C10-C11-N12-O13 0° | 0.00 |
| 2 | O1-C2-C3-Si4 93°; O1-C2-C5-O6 157°; C2-C5-C7-C8 -74°; C5-C7-C8-C9 95°; C10-C11-N12-O13 179° | 0.08 |
| 3 | O1-C2-C3-Si4 -91°; O1-C2-C5-O6 172°; C2-C5-C7-C8 -81°; C5-C7-C8-C9 -79°; C10-C11-N12-O13 -180° | 3.44 |

O=C(C[SiH3])C(=O)Cc1ccncc1

| conformer | shape | energy above the lowest (kJ/mol) |
| --- | --- | --- |
| 1 | O1-C2-C3-Si4 -92°; O1-C2-C5-O6 -154°; C2-C5-C7-C8 75°; C5-C7-C8-C9 -93° | 0.00 |
| 2 | O1-C2-C3-Si4 -89°; O1-C2-C5-O6 171°; C2-C5-C7-C8 -80°; C5-C7-C8-C9 -81° | 3.38 |
| 3 | O1-C2-C3-Si4 -92°; O1-C2-C5-O6 -178°; C2-C5-C7-C8 178°; C5-C7-C8-C9 92° | 7.19 |

O=C(Cc1ccc(Cl)cc1)C(=O)Cc1cccs1

| conformer | shape | energy above the lowest (kJ/mol) |
| --- | --- | --- |
| 1 | O1-C2-C3-C4 -115°; C2-C3-C4-C5 70°; O1-C2-C11-O12 -146°; C2-C11-C13-C14 66°; C11-C13-C14-C15 -102° | 0.00 |
| 2 | O1-C2-C3-C4 101°; C2-C3-C4-C5 -91°; O1-C2-C11-O12 147°; C2-C11-C13-C14 -76°; C11-C13-C14-C15 84° | 0.77 |
| 3 | O1-C2-C3-C4 -113°; C2-C3-C4-C5 -103°; O1-C2-C11-O12 -146°; C2-C11-C13-C14 69°; C11-C13-C14-C15 70° | 1.05 |
| 4 | O1-C2-C3-C4 100°; C2-C3-C4-C5 83°; O1-C2-C11-O12 146°; C2-C11-C13-C14 -83°; C11-C13-C14-C15 -90° | 2.93 |

O=C(Cc1ccc(F)cc1)C(=O)C[N+](=O)[O-]

| conformer | shape | energy above the lowest (kJ/mol) |
| --- | --- | --- |
| 1 | O1-C2-C3-C4 -110°; C2-C3-C4-C5 73°; O1-C2-C11-O12 -155°; C2-C11-C13-N14 54°; C11-C13-N14-O15 -155° | 0.00 |
| 2 | O1-C2-C3-C4 -101°; C2-C3-C4-C5 -98°; O1-C2-C11-O12 -168°; C2-C11-C13-N14 -179°; C11-C13-N14-O15 -90° | 0.91 |
| 3 | O1-C2-C3-C4 -98°; C2-C3-C4-C5 83°; O1-C2-C11-O12 -170°; C2-C11-C13-N14 -179°; C11-C13-N14-O15 88° | 0.94 |
| 4 | O1-C2-C3-C4 -89°; C2-C3-C4-C5 79°; O1-C2-C11-O12 167°; C2-C11-C13-N14 -63°; C11-C13-N14-O15 162° | 2.10 |

O=C(Cc1ccc(F)cc1)C(=O)Cc1cccs1

| conformer | shape | energy above the lowest (kJ/mol) |
| --- | --- | --- |
| 1 | O1-C2-C3-C4 -114°; C2-C3-C4-C5 69°; O1-C2-C11-O12 -147°; C2-C11-C13-C14 66°; C11-C13-C14-C15 -102° | 0.00 |
| 2 | O1-C2-C3-C4 -100°; C2-C3-C4-C5 89°; O1-C2-C11-O12 -148°; C2-C11-C13-C14 77°; C11-C13-C14-C15 -83° | 0.99 |
| 3 | O1-C2-C3-C4 110°; C2-C3-C4-C5 -73°; O1-C2-C11-O12 148°; C2-C11-C13-C14 -70°; C11-C13-C14-C15 -68° | 1.14 |

O=C(Cc1ccccc1)C(=O)CC(F)F

| conformer | shape | energy above the lowest (kJ/mol) |
| --- | --- | --- |
| 1 | O1-C2-C3-C4 100°; C2-C3-C4-C5 103°; O1-C2-C10-O11 169°; C2-C10-C12-C13 168°; C10-C12-C13-F14 171° | 0.00 |
| 2 | O1-C2-C3-C4 -102°; C2-C3-C4-C5 -98°; O1-C2-C10-O11 -163°; C2-C10-C12-C13 171°; C10-C12-C13-F14 172° | 0.19 |
| 3 | O1-C2-C3-C4 -98°; C2-C3-C4-C5 -101°; O1-C2-C10-O11 -173°; C2-C10-C12-C13 -67°; C10-C12-C13-F14 -172° | 1.74 |